# Computed vibrations (gas phase, harmonic)

## C[C@@H](CC[C@@H]1CCCC[C@@H]2CC[C@@H]2C1)OC1OCCO1, C17H30O3

Vibrational wavenumbers, cm⁻¹: 14, 21, 29, 58, 64, 81, 111, 133, 148, 172, 191, 209, 218, 229, 233, 252, 266, 308, 327, 344, 361, 386, 410, 419, 458, 480, 516, 535, 609, 640, 651, 667, 751, 765, 770, 796, 806, 834, 864, 877, 886, 897, 921, 932, 950, 960, 966, 971, 973, 984, 994, 1007, 1017, 1034, 1040, 1048, 1066, 1085, 1090, 1111, 1115, 1117, 1124, 1142, 1150, 1153, 1170, 1180, 1183, 1201, 1208, 1225, 1233, 1238, 1242, 1262, 1263, 1265, 1277, 1282, 1286, 1302, 1321, 1322, 1333, 1335, 1338, 1354, 1369, 1375, 1381, 1383, 1390, 1391, 1399, 1402, 1407, 1410, 1412, 1425, 1437, 1479, 1482, 1484, 1489, 1492, 1496, 1499, 1505, 1507, 1511, 1512, 1518, 1534, 2984, 2989, 3006, 3010, 3016, 3020, 3025, 3026, 3037, 3038, 3045, 3048, 3049, 3051, 3051, 3056, 3056, 3056, 3061, 3066, 3068, 3071, 3082, 3088, 3104, 3119, 3120, 3128, 3136, 3144
Zero-point energy: 12.398 eV
Entropy at 298.15 K (vibrations below 60 cm^-1 counted as 60): 606.5 J/(mol K)
Rotational constants (GHz): 0.603, 0.155, 0.142

## [SiH3]Cc1cccc(-c2ccc(Cl)cc2)c1, C13H13ClSi

Vibrational wavenumbers, cm⁻¹: 23, 46, 58, 87, 100, 142, 171, 236, 249, 264, 318, 345, 417, 422, 462, 484, 489, 510, 527, 591, 634, 649, 677, 714, 729, 755, 760, 812, 842, 847, 852, 887, 915, 922, 944, 964, 966, 968, 984, 993, 1016, 1033, 1062, 1099, 1121, 1123, 1140, 1184, 1191, 1200, 1223, 1287, 1312, 1326, 1331, 1347, 1421, 1457, 1469, 1516, 1540, 1610, 1632, 1644, 1653, 2245, 2250, 2255, 3044, 3098, 3165, 3173, 3184, 3186, 3189, 3201, 3211, 3212
Zero-point energy: 5.834 eV
Entropy at 298.15 K (vibrations below 60 cm^-1 counted as 60): 500.3 J/(mol K)
Rotational constants (GHz): 1.123, 0.191, 0.168

## OCCC(O)(O)COC(F)(F)F, C5H9F3O4

Vibrational wavenumbers, cm⁻¹: 15, 51, 67, 111, 150, 202, 208, 246, 284, 300, 320, 362, 415, 439, 452, 486, 530, 614, 625, 630, 644, 707, 783, 876, 904, 949, 972, 1029, 1082, 1100, 1123, 1128, 1185, 1189, 1229, 1260, 1269, 1289, 1322, 1327, 1367, 1392, 1438, 1455, 1472, 1501, 1517, 1528, 3044, 3066, 3068, 3100, 3125, 3134, 3695, 3821, 3862
Zero-point energy: 4.306 eV
Entropy at 298.15 K (vibrations below 60 cm^-1 counted as 60): 461.8 J/(mol K)
Rotational constants (GHz): 2.087, 0.417, 0.403

## CCc1cocc1CO, C7H10O2

Vibrational wavenumbers, cm⁻¹: 48, 102, 151, 164, 195, 263, 309, 348, 390, 482, 608, 616, 690, 734, 791, 793, 820, 889, 971, 980, 1049, 1079, 1080, 1099, 1182, 1200, 1215, 1257, 1297, 1314, 1355, 1370, 1415, 1422, 1437, 1493, 1506, 1517, 1522, 1591, 1654, 3028, 3037, 3041, 3078, 3099, 3116, 3136, 3270, 3276, 3833
Zero-point energy: 4.359 eV
Entropy at 298.15 K (vibrations below 60 cm^-1 counted as 60): 391.7 J/(mol K)
Rotational constants (GHz): 1.973, 1.599, 0.982

## CC(=O)Nc1ccccc1C=O, C9H9NO2

Vibrational wavenumbers, cm⁻¹: 29, 60, 79, 133, 159, 212, 264, 305, 333, 362, 440, 458, 545, 555, 601, 664, 671, 744, 773, 788, 825, 874, 900, 972, 974, 1014, 1021, 1026, 1060, 1065, 1142, 1177, 1224, 1257, 1277, 1328, 1349, 1405, 1431, 1475, 1489, 1496, 1501, 1577, 1639, 1658, 1721, 1766, 2960, 3055, 3129, 3171, 3174, 3192, 3213, 3260, 3488
Zero-point energy: 4.492 eV
Entropy at 298.15 K (vibrations below 60 cm^-1 counted as 60): 433.6 J/(mol K)
Rotational constants (GHz): 1.417, 0.774, 0.502

## COC(=O)[C@@]1(F)CCCC[C@@H](F)C1, C9H14F2O2

Vibrational wavenumbers, cm⁻¹: 27, 64, 95, 136, 155, 175, 199, 239, 242, 280, 312, 347, 363, 386, 411, 445, 475, 511, 549, 698, 762, 809, 819, 843, 876, 910, 918, 978, 989, 1024, 1044, 1068, 1090, 1115, 1124, 1167, 1185, 1204, 1210, 1232, 1242, 1271, 1289, 1316, 1319, 1354, 1370, 1383, 1393, 1401, 1418, 1431, 1480, 1483, 1495, 1497, 1499, 1507, 1509, 1512, 1783, 3024, 3037, 3043, 3044, 3053, 3069, 3070, 3079, 3090, 3090, 3096, 3125, 3153, 3188
Zero-point energy: 6.174 eV
Entropy at 298.15 K (vibrations below 60 cm^-1 counted as 60): 466.6 J/(mol K)
Rotational constants (GHz): 1.347, 0.508, 0.450